Bond strengths (computed, gas phase, 298.15 K, machine-learned potential, ±2 kJ/mol):

OCCC1C=CCCC1

| bond | radicals formed | bond dissociation enthalpy (kJ/mol) |
| --- | --- | --- |
| C-O | [OH] (hydroxyl radical) + [CH2]CC1C=CCCC1 | 394 |
| C-C | [CH2]O + [CH2]C1C=CCCC1 | 363 |
| C-C | [CH2]CO + [CH]1C=CCCC1 | 306 |
| O-H | [O]CCC1C=CCCC1 + [H] (hydrogen atom) | 438 |
| C-H | O[CH]CC1C=CCCC1 + [H] (hydrogen atom) | 393 |
| C-H | OC[CH]C1C=CCCC1 + [H] (hydrogen atom) | 419 |
| C-H | OCC[C]1C=CCCC1 + [H] (hydrogen atom) | 338 |
| C-H | OCCC1[C]=CCCC1 + [H] (hydrogen atom) | 457 |
| C-H | OCCC1C=[C]CCC1 + [H] (hydrogen atom) | 456 |
| C-H | OCCC1C=C[CH]CC1 + [H] (hydrogen atom) | 352 |
| C-H | OCCC1C=CC[CH]C1 + [H] (hydrogen atom) | 413 |
| C-H | OCCC1[CH]CCC=C1 + [H] (hydrogen atom) | 412 |

CCN=CCS

| bond | radicals formed | bond dissociation enthalpy (kJ/mol) |
| --- | --- | --- |
| C-C | [CH3] (methyl radical) + [CH2]N=CCS | 328 |
| C-N | [CH2]C (ethyl radical) + [N]=CCS | 319 |
| C-C | [CH]=NCC + [CH2]S | 352 |
| C-S | [CH2]C=NCC + [SH] (sulfanyl radical) | 268 |
| C-H | [CH2]CN=CCS + [H] (hydrogen atom) | 428 |
| C-H | C[CH]N=CCS + [H] (hydrogen atom) | 357 |
| C-H | CCN=[C]CS + [H] (hydrogen atom) | 411 |
| C-H | CCN=C[CH]S + [H] (hydrogen atom) | 354 |
| S-H | CCN=CC[S] + [H] (hydrogen atom) | 367 |

CCC1CCN(O)C1

| bond | radicals formed | bond dissociation enthalpy (kJ/mol) |
| --- | --- | --- |
| C-C | [CH3] (methyl radical) + [CH2]C1CCN(O)C1 | 373 |
| C-C | [CH2]C (ethyl radical) + ON1C[CH]CC1 | 362 |
| N-O | CCC1CC[N]C1 + [OH] (hydroxyl radical) | 249 |
| C-H | [CH2]CC1CCN(O)C1 + [H] (hydrogen atom) | 424 |
| C-H | C[CH]C1CCN(O)C1 + [H] (hydrogen atom) | 413 |
| C-H | CC[C]1CCN(O)C1 + [H] (hydrogen atom) | 403 |
| C-H | CCC1[CH]CN(O)C1 + [H] (hydrogen atom) | 409 |
| C-H | CCC1C[CH]N(O)C1 + [H] (hydrogen atom) | 389 |
| O-H | CCC1CCN([O])C1 + [H] (hydrogen atom) | 303 |
| C-H | CCC1[CH]N(O)CC1 + [H] (hydrogen atom) | 388 |

CSC(O)C(=O)OCC(=O)O

| bond | radicals formed | bond dissociation enthalpy (kJ/mol) |
| --- | --- | --- |
| C-S | [CH3] (methyl radical) + O=C(O)COC(=O)C(O)[S] | 320 |
| C-S | C[S] + O=C(O)COC(=O)[CH]O | 245 |
| C-O | CS[CH]C(=O)OCC(=O)O + [OH] (hydroxyl radical) | 349 |
| C-C | CS[CH]O + O=[C]OCC(=O)O | 367 |
| C-O | CSC(O)[C]=O + [O]CC(=O)O | 429 |
| C-O | CSC(O)C([O])=O + [CH2]C(=O)O | 335 |
| C-C | [CH2]OC(=O)C(O)SC + O=[C]O | 379 |
| C-O | CSC(O)C(=O)OC[C]=O + [OH] (hydroxyl radical) | 458 |
| C-H | [CH2]SC(O)C(=O)OCC(=O)O + [H] (hydrogen atom) | 404 |
| C-H | CS[C](O)C(=O)OCC(=O)O + [H] (hydrogen atom) | 354 |
| O-H | CSC([O])C(=O)OCC(=O)O + [H] (hydrogen atom) | 439 |
| C-H | CSC(O)C(=O)O[CH]C(=O)O + [H] (hydrogen atom) | 401 |
| O-H | CSC(O)C(=O)OCC([O])=O + [H] (hydrogen atom) | 468 |

NCCSc1nnc2c(Cl)c(Cl)sc2c1C(=O)O

| bond | radicals formed | bond dissociation enthalpy (kJ/mol) |
| --- | --- | --- |
| C-N | [NH2] (amino radical) + [CH2]CSc1nnc2c(Cl)c(Cl)sc2c1C(=O)O | 363 |
| C-C | [CH2]N + [CH2]Sc1nnc2c(Cl)c(Cl)sc2c1C(=O)O | 331 |
| C-S | [CH2]CN + O=C(O)c1c([S])nnc2c(Cl)c(Cl)sc12 | 315 |
| C-S | NCC[S] + O=C(O)c1[c]nnc2c(Cl)c(Cl)sc12 | 363 |
| C-Cl | NCCSc1nnc2[c]c(Cl)sc2c1C(=O)O + [Cl] (chlorine atom) | 416 |
| C-Cl | NCCSc1nnc2c(Cl)[c]sc2c1C(=O)O + [Cl] (chlorine atom) | 414 |
| C-C | NCCSc1[c]c2sc(Cl)c(Cl)c2nn1 + O=[C]O | 437 |
| C-O | NCCSc1nnc2c(Cl)c(Cl)sc2c1[C]=O + [OH] (hydroxyl radical) | 461 |
| N-H | [NH]CCSc1nnc2c(Cl)c(Cl)sc2c1C(=O)O + [H] (hydrogen atom) | 426 |
| C-H | N[CH]CSc1nnc2c(Cl)c(Cl)sc2c1C(=O)O + [H] (hydrogen atom) | 385 |
| C-H | NC[CH]Sc1nnc2c(Cl)c(Cl)sc2c1C(=O)O + [H] (hydrogen atom) | 398 |
| O-H | NCCSc1nnc2c(Cl)c(Cl)sc2c1C([O])=O + [H] (hydrogen atom) | 428 |

NCC1COC(=O)C1c1ccccc1

| bond | radicals formed | bond dissociation enthalpy (kJ/mol) |
| --- | --- | --- |
| C-N | [NH2] (amino radical) + [CH2]C1COC(=O)C1c1ccccc1 | 360 |
| C-C | [CH2]N + O=C1OC[CH]C1c1ccccc1 | 346 |
| C-C | NCC1[CH]C(=O)OC1 + [c]1ccccc1 (phenyl radical) | 410 |
| N-H | [NH]CC1COC(=O)C1c1ccccc1 + [H] (hydrogen atom) | 419 |
| C-H | N[CH]C1COC(=O)C1c1ccccc1 + [H] (hydrogen atom) | 384 |
| C-H | NC[C]1COC(=O)C1c1ccccc1 + [H] (hydrogen atom) | 410 |
| C-H | NCC1[CH]OC(=O)C1c1ccccc1 + [H] (hydrogen atom) | 409 |
| C-H | NCC1COC(=O)[C]1c1ccccc1 + [H] (hydrogen atom) | 348 |
| C-H | NCC1COC(=O)C1c1[c]cccc1 + [H] (hydrogen atom) | 471 |
| C-H | NCC1COC(=O)C1c1c[c]ccc1 + [H] (hydrogen atom) | 472 |
| C-H | NCC1COC(=O)C1c1cc[c]cc1 + [H] (hydrogen atom) | 473 |

C=CC12CNCC1SC2

| bond | radicals formed | bond dissociation enthalpy (kJ/mol) |
| --- | --- | --- |
| C-C | [CH]=C (vinyl radical) + C1NCC2SC[C]12 | 431 |
| C-H | [CH]=CC12CNCC1SC2 + [H] (hydrogen atom) | 463 |
| C-H | C=[C]C12CNCC1SC2 + [H] (hydrogen atom) | 448 |
| C-H | C=CC12[CH]NCC1SC2 + [H] (hydrogen atom) | 390 |
| N-H | C=CC12C[N]CC1SC2 + [H] (hydrogen atom) | 403 |
| C-H | C=CC12CN[CH]C1SC2 + [H] (hydrogen atom) | 378 |
| C-H | C=CC12CNC[C]1SC2 + [H] (hydrogen atom) | 416 |
| C-H | C=CC12[CH]SC1CNC2 + [H] (hydrogen atom) | 387 |

OCCC(F)c1ccc(Cl)cc1

| bond | radicals formed | bond dissociation enthalpy (kJ/mol) |
| --- | --- | --- |
| C-O | [OH] (hydroxyl radical) + [CH2]CC(F)c1ccc(Cl)cc1 | 397 |
| C-C | [CH2]O + [CH2]C(F)c1ccc(Cl)cc1 | 372 |
| C-C | [CH2]CO + F[CH]c1ccc(Cl)cc1 | 337 |
| C-F | OCC[CH]c1ccc(Cl)cc1 + [F] (fluorine atom) | 425 |
| C-C | OCC[CH]F + Clc1cc[c]cc1 | 438 |
| C-Cl | OCCC(F)c1cc[c]cc1 + [Cl] (chlorine atom) | 406 |
| O-H | [O]CCC(F)c1ccc(Cl)cc1 + [H] (hydrogen atom) | 440 |
| C-H | O[CH]CC(F)c1ccc(Cl)cc1 + [H] (hydrogen atom) | 394 |
| C-H | OC[CH]C(F)c1ccc(Cl)cc1 + [H] (hydrogen atom) | 423 |
| C-H | OCC[C](F)c1ccc(Cl)cc1 + [H] (hydrogen atom) | 363 |
| C-H | OCCC(F)c1[c]cc(Cl)cc1 + [H] (hydrogen atom) | 473 |
| C-H | OCCC(F)c1c[c]c(Cl)cc1 + [H] (hydrogen atom) | 479 |